## Conformers, computed (gas phase, atoms numbered as in the SMILES, hydrogens last, ±0.1 kcal/mol)

### C=CC[C@H]1C[N@]1N

| conformer | shape | relative energy (kcal/mol) |
| --- | --- | --- |
| 1 | C1-C2-C3-C4 -120°; C2-C3-C4-C5 -147°; C5-N6-N7-H16 -157° | 0.00 |
| 2 | C1-C2-C3-C4 118°; C2-C3-C4-C5 86°; C5-N6-N7-H16 93° | 0.38 |
| 3 | C1-C2-C3-C4 114°; C2-C3-C4-C5 -153°; C5-N6-N7-H16 93° | 0.39 |
| 4 | C1-C2-C3-C4 -2°; C2-C3-C4-C5 86°; C5-N6-N7-H16 92° | 0.57 |
| 5 | C1-C2-C3-C4 -118°; C2-C3-C4-C5 87°; C5-N6-N7-H16 90° | 0.64 |

17
C=CC[C@H]1C[N@]1N conformer 1, 0.00 kcal/mol
C 1.2634 1.5142 2.2109
C 1.1865 0.7698 1.1090
C 0.3470 1.1050 -0.0844
C -0.6674 0.0295 -0.3651
C -1.0984 -0.3012 -1.7369
N -0.1463 -1.1743 -1.0283
N -0.8574 -2.3461 -0.5377
H 0.7143 2.4427 2.2993
H 1.8790 1.2198 3.0484
H 1.7480 -0.1560 1.0466
H -0.1621 2.0580 0.0719
H 0.9832 1.2098 -0.9660
H -1.3876 -0.1737 0.4176
H -0.6758 0.2325 -2.5757
H -2.0937 -0.7012 -1.8649
H -0.2858 -2.6906 0.2279
H -0.7466 -3.0382 -1.2725

17
C=CC[C@H]1C[N@]1N conformer 2, 0.38 kcal/mol
C -2.0766 -2.2617 0.1625
C -1.0710 -1.6205 -0.4301
C -0.9164 -0.1312 -0.4562
C 0.3497 0.3053 0.2296
C 1.6387 0.3669 -0.4881
N 0.8990 1.6036 -0.1805
N 1.5196 2.2498 0.9675
H -2.1386 -3.3401 0.1589
H -2.8673 -1.7189 0.6642
H -0.2911 -2.1941 -0.9199
H -1.7776 0.3391 0.0222
H -0.8815 0.2266 -1.4874
H 0.4191 0.1049 1.2915
H 2.5390 0.2054 0.0867
H 1.6826 0.1244 -1.5402
H 2.1843 2.9028 0.5637
H 0.7882 2.8377 1.3555

17
C=CC[C@H]1C[N@]1N conformer 3, 0.39 kcal/mol
C 1.4634 -1.0842 2.0216
C 1.4689 -0.9958 0.6928
C 0.2702 -1.2309 -0.1734
C -0.1588 0.0272 -0.8802
C -1.5541 0.2538 -1.3038
N -1.0202 0.9273 -0.1070
N -0.7047 2.3093 -0.4371
H 0.5635 -1.3532 2.5587
H 2.3531 -0.8907 2.6032
H 2.3861 -0.7156 0.1845
H -0.5603 -1.5955 0.4318
H 0.4950 -1.9942 -0.9232
H 0.5939 0.5348 -1.4719
H -1.7172 0.8851 -2.1655
H -2.3082 -0.4915 -1.0969
H -1.5453 2.8271 -0.1992
H -0.0255 2.5871 0.2654

17
C=CC[C@H]1C[N@]1N conformer 4, 0.57 kcal/mol
C 2.3602 -0.6816 -0.7066
C 1.4947 -0.1378 -1.5618
C 0.0616 0.1918 -1.2659
C -0.3849 -0.1763 0.1177
C -0.1948 0.7452 1.2548
N -1.5259 0.5863 0.6440
N -2.3307 -0.2779 1.4965
H 2.0783 -0.9339 0.3061
H 3.3789 -0.8844 -1.0030
H 1.8316 0.0988 -2.5650
H -0.5787 -0.3049 -2.0007
H -0.1013 1.2631 -1.4081
H -0.4023 -1.2296 0.3683
H -0.0760 0.3134 2.2382
H 0.2625 1.7095 1.0869
H -2.8205 0.3605 2.1161
H -3.0528 -0.6422 0.8825

### O=S(=O)(NCc1ccccc1)c1cccc(S)c1

| conformer | shape | relative energy (kcal/mol) |
| --- | --- | --- |
| 1 | O1-S2-N4-C5 -23°; S2-N4-C5-C6 -70°; N4-C5-C6-C7 -55°; O1-S2-C12-C13 -171°; C15-C16-S17-H30 -159° | 0.00 |
| 2 | O1-S2-N4-C5 -151°; S2-N4-C5-C6 -71°; N4-C5-C6-C7 123°; O1-S2-C12-C13 -32°; C15-C16-S17-H30 -159° | 0.06 |
| 3 | O1-S2-N4-C5 157°; S2-N4-C5-C6 70°; N4-C5-C6-C7 -122°; O1-S2-C12-C13 42°; C15-C16-S17-H30 -15° | 0.43 |

### O=C(O)[C@H](Nc1ccc(C(F)(F)F)cc1)B(O)O

| conformer | shape | relative energy (kcal/mol) |
| --- | --- | --- |
| 1 | O1-C2-O3-H19 -178°; O1-C2-C4-N5 -176°; C2-C4-N5-C6 94°; C4-N5-C6-C7 153°; C8-C9-C10-F11 -162°; hydrogen bond N5-H···O18 2.25 Å; hydrogen bond O17-H···O1 2.03 Å | 0.00 |
| 2 | O1-C2-O3-H19 -2°; O1-C2-C4-N5 164°; C2-C4-N5-C6 -61°; C4-N5-C6-C7 -17°; C8-C9-C10-F11 174°; hydrogen bond O18-H···O1 1.95 Å | 4.17 |
| 3 | O1-C2-O3-H19 2°; O1-C2-C4-N5 35°; C2-C4-N5-C6 56°; C4-N5-C6-C7 -164°; C8-C9-C10-F11 -89° | 8.32 |
| 4 | O1-C2-O3-H19 3°; O1-C2-C4-N5 27°; C2-C4-N5-C6 -91°; C4-N5-C6-C7 -153°; C8-C9-C10-F11 148° | 11.41 |
| 5 | O1-C2-O3-H19 3°; O1-C2-C4-N5 20°; C2-C4-N5-C6 -75°; C4-N5-C6-C7 -2°; C8-C9-C10-F11 -25° | 11.73 |

### c1ccc(CC[C@]23CCCCCC[C@H]2CCC3)cc1

| conformer | shape | relative energy (kcal/mol) |
| --- | --- | --- |
| 1 | C3-C4-C5-C6 90°; C4-C5-C6-C7 -179°; C5-C6-C7-C8 -55° | 0.00 |
| 2 | C3-C4-C5-C6 -59°; C4-C5-C6-C7 -72°; C5-C6-C7-C8 -52° | 1.00 |
| 3 | C3-C4-C5-C6 -89°; C4-C5-C6-C7 -174°; C5-C6-C7-C8 89° | 1.37 |
| 4 | C3-C4-C5-C6 165°; C4-C5-C6-C7 -175°; C5-C6-C7-C8 -54° | 1.40 |
| 5 | C3-C4-C5-C6 68°; C4-C5-C6-C7 68°; C5-C6-C7-C8 -76° | 1.64 |

### c1ccc(CC[C@]23CCCCCC[C@@H]2CCC3)cc1

| conformer | shape | relative energy (kcal/mol) |
| --- | --- | --- |
| 1 | C3-C4-C5-C6 -59°; C4-C5-C6-C7 -73°; C5-C6-C7-C8 -54° | 0.00 |
| 2 | C3-C4-C5-C6 89°; C4-C5-C6-C7 176°; C5-C6-C7-C8 -58° | 0.75 |
| 3 | C3-C4-C5-C6 -85°; C4-C5-C6-C7 -180°; C5-C6-C7-C8 -57° | 0.79 |
| 4 | C3-C4-C5-C6 -87°; C4-C5-C6-C7 175°; C5-C6-C7-C8 50° | 1.19 |
| 5 | C3-C4-C5-C6 -55°; C4-C5-C6-C7 -85°; C5-C6-C7-C8 -60° | 2.43 |